## Calculated reaction enthalpies from bond strengths (isolated molecules, 298.15 K, bond dissociation enthalpies in kJ/mol, ±3 kJ/mol)

CC(C)(C)c1ccc2ccc([N+](=O)[O-])cc2n1 + hydrogen bromide, Br -> bromomethane, CBr + CC(C)c1ccc2ccc([N+](=O)[O-])cc2n1
Broken: C-C in CC(C)(C)c1ccc2ccc([N+](=O)[O-])cc2n1 314, Br-H in hydrogen bromide, Br 365
Formed: C-Br in bromomethane, CBr 294, C-H in CC(C)c1ccc2ccc([N+](=O)[O-])cc2n1 358
ΔH = 679 - 652 = 27 kJ/mol

CC(C)(C)c1ccc2cccnc2c1 + water, O -> tert-butanol, CC(C)(C)O + c1ccc2ncccc2c1
Broken: C-C in CC(C)(C)c1ccc2cccnc2c1 415, O-H in water, O 496
Formed: C-O in tert-butanol, CC(C)(C)O 402, C-H in c1ccc2ncccc2c1 472
ΔH = 911 - 874 = 37 kJ/mol

CC(C)c1ccc2ccc(Br)cc2n1 + hydrogen sulfide, S -> CC(C)c1ccc2ccc(S)cc2n1 + hydrogen bromide, Br
Broken: C-Br in CC(C)c1ccc2ccc(Br)cc2n1 343, S-H in hydrogen sulfide, S 380
Formed: C-S in CC(C)c1ccc2ccc(S)cc2n1 369, Br-H in hydrogen bromide, Br 365
ΔH = 723 - 734 = -11 kJ/mol

CC(C)c1ccc2ccc(C(C)C)nc2c1 + methane, C -> ethane, CC + CCc1ccc2ccc(C(C)C)nc2c1
Broken: C-C in CC(C)c1ccc2ccc(C(C)C)nc2c1 319, C-H in methane, C 438
Formed: C-C in ethane, CC 377, C-H in CCc1ccc2ccc(C(C)C)nc2c1 364
ΔH = 757 - 741 = 16 kJ/mol